Distorted molecules, calculated positions (Å), relaxed positions (Å), forces (meV/Å, ±9) and work on the way back, half of force times distance (meV). Atoms in the order of the SMILES, hydrogens last

## N#CCCOC(=O)OCC(N)=O

{"atoms": ["N", "C", "C", "C", "O", "C", "O", "O", "C", "C", "N", "O", "H", "H", "H", "H", "H", "H", "H", "H"],
 "positions": [[-1.707, 1.816, 0.297], [-2.281, 0.795, 0.213], [-2.903, -0.504, 0.127], [-1.892, -1.498, -0.424], [-0.711, -1.472, 0.342], [0.346, -0.927, -0.225], [0.467, -0.691, -1.41], [1.25, -0.723, 0.76], [2.543, -0.231, 0.298], [2.588, 1.28, 0.081], [1.526, 2.03, 0.366], [3.663, 1.696, -0.351], [-3.232, -0.789, 1.127], [-3.749, -0.428, -0.516], [-1.653, -1.321, -1.457], [-2.319, -2.536, -0.381], [3.218, -0.503, 1.07], [2.81, -0.72, -0.662], [0.626, 1.628, 0.597], [1.586, 2.962, 0.146]],
 "relaxed_positions": [[-1.689, 1.818, 0.303], [-2.268, 0.823, 0.204], [-2.906, -0.489, 0.102], [-1.916, -1.511, -0.448], [-0.743, -1.471, 0.363], [0.344, -0.937, -0.218], [0.483, -0.708, -1.387], [1.232, -0.709, 0.744], [2.505, -0.229, 0.29], [2.599, 1.272, 0.075], [1.523, 2.019, 0.388], [3.654, 1.722, -0.328], [-3.236, -0.781, 1.097], [-3.78, -0.424, -0.544], [-1.653, -1.299, -1.481], [-2.331, -2.511, -0.367], [3.209, -0.497, 1.072], [2.782, -0.714, -0.64], [0.625, 1.628, 0.606], [1.567, 2.998, 0.168]],
 "forces": [[-968.0, -1787.0, -145.0], [1292.0, 2511.0, 302.0], [561.0, -301.0, 464.0], [-921.0, -1627.0, -310.0], [-647.0, -282.0, 895.0], [1201.0, 373.0, -843.0], [193.0, -34.0, 1255.0], [-64.0, 68.0, -1035.0], [-1371.0, 54.0, -1007.0], [1710.0, -712.0, -626.0], [-716.0, -2334.0, 743.0], [-858.0, 101.0, 386.0], [-5.0, -55.0, -76.0], [-692.0, -135.0, -472.0], [59.0, 348.0, -369.0], [433.0, 950.0, 213.0], [605.0, -129.0, 542.0], [-157.0, 369.0, 690.0], [336.0, 262.0, -75.0], [7.0, 2360.0, -528.0]],
 "work": [[-11.0], [42.0], [-9.0], [25.0], [20.0], [-6.0], [16.0], [9.0], [30.0], [14.0], [22.0], [10.0], [1.0], [17.0], [8.0], [11.0], [-3.0], [11.0], [-1.0], [37.0]]}

Sum of the work: 244 meV. Energy above the relaxed shape: 242 meV

## CC(C)/C=C/[C@H](O)C=O

{"atoms": ["C", "C", "C", "C", "C", "C", "O", "C", "O", "H", "H", "H", "H", "H", "H", "H", "H", "H", "H", "H", "H"],
 "positions": [[-1.229, -2.3, -0.579], [-0.475, -1.123, -0.941], [1.028, -1.594, -1.801], [0.225, -0.223, 0.059], [-0.343, 0.794, 0.628], [-0.005, 1.75, 1.534], [-1.147, 2.284, 2.121], [1.293, 2.691, 1.308], [1.022, 3.995, 1.503], [-2.192, -2.037, -0.382], [-1.654, -2.768, -1.624], [-0.862, -3.022, -0.051], [-0.831, -0.433, -1.925], [1.574, -2.281, -1.156], [0.652, -2.366, -2.65], [1.616, -0.937, -1.948], [0.479, -0.804, 0.821], [-0.861, 1.524, -0.391], [0.497, 0.915, 2.259], [-0.87, 3.358, 2.138], [2.031, 2.345, 1.002]],
 "relaxed_positions": [[-1.258, -2.283, -0.75], [-0.329, -1.116, -1.079], [0.958, -1.624, -1.725], [-0.016, -0.336, 0.161], [-0.315, 0.948, 0.354], [0.032, 1.704, 1.602], [-1.082, 2.372, 2.129], [1.135, 2.698, 1.299], [0.994, 3.882, 1.488], [-2.188, -1.932, -0.304], [-1.497, -2.85, -1.648], [-0.778, -2.962, -0.043], [-0.835, -0.45, -1.781], [1.5, -2.273, -1.035], [0.738, -2.199, -2.625], [1.616, -0.799, -1.997], [0.482, -0.885, 0.957], [-0.833, 1.518, -0.41], [0.444, 0.999, 2.337], [-0.836, 3.306, 2.18], [2.068, 2.281, 0.891]],
 "forces": [[-3092.0, 1739.0, -6946.0], [5932.0, 3734.0, -5985.0], [-10340.0, -11472.0, 2200.0], [-3519.0, -2520.0, -755.0], [-3139.0, 4975.0, -9566.0], [4206.0, -621.0, 5881.0], [2056.0, 5115.0, -259.0], [-17644.0, 10996.0, 5651.0], [2007.0, -6506.0, -806.0], [-2659.0, 930.0, 2153.0], [1854.0, 491.0, 1857.0], [2390.0, -3868.0, 3326.0], [-89.0, -1825.0, 3072.0], [-162.0, -203.0, 516.0], [1144.0, 2424.0, 1347.0], [6856.0, 8984.0, -2909.0], [3013.0, -3128.0, 3127.0], [251.0, -2003.0, 2553.0], [-305.0, 1943.0, 246.0], [-1152.0, -3790.0, 88.0], [12396.0, -5395.0, -4791.0]],
 "work": [[653.0], [859.0], [618.0], [528.0], [1650.0], [292.0], [291.0], [1407.0], [346.0], [127.0], [103.0], [-2.0], [237.0], [36.0], [268.0], [691.0], [344.0], [-15.0], [99.0], [81.0], [668.0]]}

Sum of the work: 9281 meV. Energy above the relaxed shape: 9592 meV